**Computed conformers (gas phase, atoms numbered as in the SMILES, hydrogens last, ±0.4 kJ/mol)**

C[C@@H](CCO)[C@@]1(Oc2cocn2)CCCO1

conformer: shape | ΔE (kJ/mol)
1: C1-C2-C3-C4 -171°; C2-C3-C4-O5 -84°; C3-C4-O5-H25 81°; C1-C2-C6-O7 168°; C2-C6-O7-C8 -68° | 0.00
2: C1-C2-C3-C4 176°; C2-C3-C4-O5 52°; C3-C4-O5-H25 -77°; C1-C2-C6-O7 -73°; C2-C6-O7-C8 178°; hydrogen bond O5-H···O16 2.04 Å | 4.28
3: C1-C2-C3-C4 -175°; C2-C3-C4-O5 -87°; C3-C4-O5-H25 86°; C1-C2-C6-O7 164°; C2-C6-O7-C8 180° | 6.17
4: C1-C2-C3-C4 -68°; C2-C3-C4-O5 -178°; C3-C4-O5-H25 179°; C1-C2-C6-O7 175°; C2-C6-O7-C8 -67° | 10.33
5: C1-C2-C3-C4 -76°; C2-C3-C4-O5 179°; C3-C4-O5-H25 57°; C1-C2-C6-O7 -53°; C2-C6-O7-C8 -68° | 16.01

C[C@@H](CCO)COC1CCOCC1

1: C1-C2-C3-C4 -171°; C2-C3-C4-O5 -76°; C3-C4-O5-H22 65°; C1-C2-C6-O7 164°; C2-C6-O7-C8 -170°; O7 on C8 equatorial; hydrogen bond O5-H···O7 1.83 Å | 0.00
2: C1-C2-C3-C4 -169°; C2-C3-C4-O5 -75°; C3-C4-O5-H22 62°; C1-C2-C6-O7 164°; C2-C6-O7-C8 -161°; O7 on C8 axial; hydrogen bond O5-H···O7 1.80 Å | 0.72
3: C1-C2-C3-C4 177°; C2-C3-C4-O5 54°; C3-C4-O5-H22 63°; C1-C2-C6-O7 -67°; C2-C6-O7-C8 179°; O7 on C8 equatorial | 8.65
4: C1-C2-C3-C4 -65°; C2-C3-C4-O5 -64°; C3-C4-O5-H22 67°; C1-C2-C6-O7 59°; C2-C6-O7-C8 171°; O7 on C8 equatorial | 11.96
5: C1-C2-C3-C4 -66°; C2-C3-C4-O5 -174°; C3-C4-O5-H22 -65°; C1-C2-C6-O7 60°; C2-C6-O7-C8 -177°; O7 on C8 equatorial | 13.82

C[C@@H]1[C@@H](CC(=O)c2cnsn2)[C@@H]2NCC[C@@H]2[C@H]1O[C@@H](C)CCO

1: C2-C3-C4-C5 179°; C3-C4-C5-O6 -97°; C4-C5-C7-C8 -171°; C16-C17-O18-C19 -112°; C17-O18-C19-C20 70°; hydrogen bond O23-H···O18 1.95 Å | 0.00
2: C2-C3-C4-C5 179°; C3-C4-C5-O6 -103°; C4-C5-C7-C8 -175°; C16-C17-O18-C19 -62°; C17-O18-C19-C20 162°; hydrogen bond O23-H···O18 2.00 Å | 2.67
3: C2-C3-C4-C5 -177°; C3-C4-C5-O6 -3°; C4-C5-C7-C8 180°; C16-C17-O18-C19 -70°; C17-O18-C19-C20 161°; hydrogen bond O23-H···O18 2.20 Å | 5.77
4: C2-C3-C4-C5 -179°; C3-C4-C5-O6 1°; C4-C5-C7-C8 -179°; C16-C17-O18-C19 -99°; C17-O18-C19-C20 -46° | 13.64
5: C2-C3-C4-C5 -62°; C3-C4-C5-O6 114°; C4-C5-C7-C8 170°; C16-C17-O18-C19 -75°; C17-O18-C19-C20 -39°; hydrogen bond O23-H···O18 1.99 Å | 14.89

C[C@@H]1[C@@H](CC(=O)c2cnsn2)[C@@H]2NCC[C@H]2[C@H]1O[C@H](C)CCO

1: C2-C3-C4-C5 179°; C3-C4-C5-O6 -97°; C4-C5-C7-C8 -173°; C16-C17-O18-C19 -88°; C17-O18-C19-C20 -76° | 0.00
2: C2-C3-C4-C5 179°; C3-C4-C5-O6 83°; C4-C5-C7-C8 170°; C16-C17-O18-C19 -89°; C17-O18-C19-C20 -76° | 3.18
3: C2-C3-C4-C5 178°; C3-C4-C5-O6 82°; C4-C5-C7-C8 171°; C16-C17-O18-C19 -89°; C17-O18-C19-C20 -83° | 12.41
4: C2-C3-C4-C5 -72°; C3-C4-C5-O6 -11°; C4-C5-C7-C8 176°; C16-C17-O18-C19 -170°; C17-O18-C19-C20 -151° | 15.80
5: C2-C3-C4-C5 -168°; C3-C4-C5-O6 87°; C4-C5-C7-C8 173°; C16-C17-O18-C19 -147°; C17-O18-C19-C20 -70° | 15.98

C[C@@H](CCO)Oc1[nH]nc(F)c1C(F)(F)F

1: C1-C2-C3-C4 179°; C2-C3-C4-O5 59°; C3-C4-O5-H25 163°; C1-C2-O6-C7 125°; C2-O6-C7-N8 37°; hydrogen bond N8-H···O5 1.93 Å | 0.00
2: C1-C2-C3-C4 -97°; C2-C3-C4-O5 -66°; C3-C4-O5-H25 180°; C1-C2-O6-C7 162°; C2-O6-C7-N8 2°; hydrogen bond N8-H···O5 1.95 Å | 4.16
3: C1-C2-C3-C4 67°; C2-C3-C4-O5 90°; C3-C4-O5-H25 -175°; C1-C2-O6-C7 159°; C2-O6-C7-N8 94°; hydrogen bond N8-H···O5 1.96 Å | 6.91
4: C1-C2-C3-C4 -175°; C2-C3-C4-O5 66°; C3-C4-O5-H25 -88°; C1-C2-O6-C7 68°; C2-O6-C7-N8 -123° | 8.09
5: C1-C2-C3-C4 -177°; C2-C3-C4-O5 176°; C3-C4-O5-H25 176°; C1-C2-O6-C7 67°; C2-O6-C7-N8 -125° | 13.15

C[C@@H](CCO)c1[nH]ncc1C(=O)O

1: C1-C2-C3-C4 -170°; C2-C3-C4-O5 64°; C3-C4-O5-H22 -83°; C1-C2-C6-N7 -42°; C9-C10-C11-O12 -173°; hydrogen bond O5-H···O12 1.92 Å | 0.00
2: C1-C2-C3-C4 -180°; C2-C3-C4-O5 54°; C3-C4-O5-H22 176°; C1-C2-C6-N7 124°; C9-C10-C11-O12 172° | 8.07
3: C1-C2-C3-C4 37°; C2-C3-C4-O5 67°; C3-C4-O5-H22 178°; C1-C2-C6-N7 -89°; C9-C10-C11-O12 -4°; hydrogen bond N7-H···O5 1.88 Å | 12.18
4: C1-C2-C3-C4 -174°; C2-C3-C4-O5 63°; C3-C4-O5-H22 -76°; C1-C2-C6-N7 -50°; C9-C10-C11-O12 6° | 12.33
5: C1-C2-C3-C4 84°; C2-C3-C4-O5 -57°; C3-C4-O5-H22 -168°; C1-C2-C6-N7 -46°; C9-C10-C11-O12 4° | 15.84